**Geometry and vibrations of CSC1CCC(=O)CC1, C7H12OS, computed (isolated molecules, Å, at the energy minimum)**

Frequencies (harmonic, cm-1): 45, 71, 148, 160, 182, 226, 328, 348, 409, 448, 496, 553, 653, 741, 751, 768, 783, 874, 909, 954, 975, 982, 1006, 1038, 1081, 1095, 1150, 1159, 1198, 1260, 1273, 1289, 1334, 1353, 1355, 1364, 1378, 1383, 1468, 1475, 1479, 1490, 1492, 1504, 1774, 3025, 3032, 3040, 3042, 3044, 3052, 3086, 3096, 3123, 3124, 3129, 3145
Zero-point energy: 113.1 kcal/mol
Entropy at 298.15 K (vibrations below 60 cm^-1 counted as 60): 403.4 J/(mol K)
Rotational constants (GHz): 2.854, 0.883, 0.800

21
CSC1CCC(=O)CC1 C7H12OS
H -1.3549 2.0105 -1.3389
C 1.7007 -1.8474 -1.6582
H 0.9249 0.9259 -1.5269
C -1.4590 0.0286 1.4978
C 0.7948 -0.1632 0.3436
H 1.6360 -2.8301 -2.1186
H -1.9663 0.1973 2.4446
H 0.4081 0.8565 2.1775
H 0.3181 -0.8943 2.3192
C 0.0607 -0.0516 1.6784
H -1.8232 -0.9105 1.0719
H 0.7877 1.9249 -0.0938
H 2.6880 -1.7284 -1.2161
C 0.4207 1.0077 -0.5639
S 0.4273 -1.7881 -0.3877
H -1.4336 0.2387 -1.3292
C -1.0918 1.1176 -0.7766
O -2.6277 2.0040 0.8283
H 1.5426 -1.0924 -2.4249
H 1.8706 -0.1490 0.5294
C -1.8238 1.1429 0.5444